Computed conformers (isolated molecules, atoms numbered as in the SMILES, hydrogens last, ±0.4 kJ/mol)

**CN(C)[C@@]1(N)O[C@@H]1C(=O)NCc1ccccc1**

conformer: shape | energy above the lowest (kJ/mol)
1: C1-N2-C4-N5 -168°; N2-C4-N5-H24 -179°; O6-C7-C8-O9 -176°; C7-C8-N10-C11 -171°; C8-N10-C11-C12 94°; hydrogen bond N10-H···O6 2.19 Å | 0.0
2: C1-N2-C4-N5 -64°; N2-C4-N5-H24 -173°; O6-C7-C8-O9 -174°; C7-C8-N10-C11 -170°; C8-N10-C11-C12 92°; hydrogen bond N10-H···O6 2.19 Å | 5.9
3: C1-N2-C4-N5 -165°; N2-C4-N5-H24 24°; O6-C7-C8-O9 -168°; C7-C8-N10-C11 -177°; C8-N10-C11-C12 112° | 10.1
4: C1-N2-C4-N5 -167°; N2-C4-N5-H24 56°; O6-C7-C8-O9 -32°; C7-C8-N10-C11 180°; C8-N10-C11-C12 97°; hydrogen bond N5-H···O9 2.08 Å | 11.4
5: C1-N2-C4-N5 62°; N2-C4-N5-H24 -86°; O6-C7-C8-O9 -173°; C7-C8-N10-C11 -178°; C8-N10-C11-C12 -98° | 17.6

**CN(C)[C@@]1(N)O[C@H]1C(=O)NCc1ccccc1**

1: C1-N2-C4-N5 -61°; N2-C4-N5-H24 180°; O6-C7-C8-O9 179°; C7-C8-N10-C11 164°; C8-N10-C11-C12 -76° | 0.0
2: C1-N2-C4-N5 -54°; N2-C4-N5-H24 -59°; O6-C7-C8-O9 179°; C7-C8-N10-C11 163°; C8-N10-C11-C12 -75° | 2.9
3: C1-N2-C4-N5 -61°; N2-C4-N5-H24 -180°; O6-C7-C8-O9 175°; C7-C8-N10-C11 178°; C8-N10-C11-C12 98° | 7.7
4: C1-N2-C4-N5 67°; N2-C4-N5-H24 61°; O6-C7-C8-O9 178°; C7-C8-N10-C11 175°; C8-N10-C11-C12 115° | 8.0